## Bonds broken and formed (calculated, isolated molecules, 298.15 K, bond dissociation enthalpies in kJ/mol, ±2 kJ/mol)

COCCC(=N)OC + methane, C -> ethane, CC + COC(=N)CCO; broken C-O in COCCC(=N)OC 354.1, C-H in methane, C 438.0; formed C-C in ethane, CC 376.5, O-H in COC(=N)CCO 447.9; ΔH 792.1 - 824.4 = -32.3 kJ/mol

C#CCC1CC1CN + methane, C -> ethylamine, CCN + propargylcyclopropane, C#CCC1CC1; broken C-C in C#CCC1CC1CN 385.1, C-H in methane, C 438.0; formed C-C in ethylamine, CCN 345.1, C-H in propargylcyclopropane, C#CCC1CC1 455.6; ΔH 823.1 - 800.7 = 22.4 kJ/mol